Computed vibrations (gas phase, harmonic)

**CC(=O)C/C=C(/C)[C@H]1CO1, C8H12O2**

Vibrational wavenumbers, cm⁻¹: 65, 85, 99, 123, 138, 179, 221, 233, 295, 322, 335, 435, 461, 555, 573, 664, 743, 799, 839, 872, 887, 932, 965, 995, 1029, 1062, 1078, 1100, 1124, 1163, 1181, 1189, 1195, 1264, 1283, 1353, 1366, 1392, 1417, 1450, 1465, 1477, 1487, 1488, 1501, 1522, 1728, 1777, 3028, 3040, 3045, 3086, 3098, 3111, 3115, 3118, 3132, 3162, 3163, 3217
Zero-point energy: 116.1 kcal/mol
Entropy at 298.15 K (vibrations below 60 cm^-1 counted as 60): 430.4 J/(mol K)
Rotational constants (GHz): 2.099, 1.035, 0.852

**CC(=O)C/C=C(/C)CC#N, C8H11NO**

Vibrational wavenumbers, cm⁻¹: 68, 72, 92, 126, 137, 161, 208, 266, 293, 322, 354, 376, 426, 460, 502, 570, 677, 777, 788, 874, 886, 921, 945, 983, 1015, 1063, 1070, 1114, 1182, 1192, 1252, 1261, 1346, 1367, 1393, 1398, 1421, 1456, 1458, 1477, 1488, 1490, 1500, 1726, 1775, 2296, 3026, 3039, 3044, 3051, 3077, 3085, 3097, 3117, 3133, 3159, 3164
Zero-point energy: 108.7 kcal/mol
Entropy at 298.15 K (vibrations below 60 cm^-1 counted as 60): 435.6 J/(mol K)
Rotational constants (GHz): 1.931, 1.046, 0.841

**CC(=O)C/C=C(/C)CC(C)=O, C9H14O2**

Vibrational wavenumbers, cm⁻¹: 63, 64, 75, 85, 109, 116, 133, 158, 195, 246, 293, 337, 395, 406, 463, 470, 491, 541, 608, 644, 773, 816, 824, 851, 863, 909, 976, 1005, 1025, 1042, 1064, 1070, 1108, 1173, 1191, 1204, 1256, 1281, 1314, 1334, 1381, 1395, 1396, 1415, 1463, 1472, 1477, 1478, 1486, 1488, 1490, 1501, 1718, 1759, 1772, 3026, 3028, 3043, 3044, 3054, 3085, 3092, 3106, 3118, 3118, 3126, 3161, 3162, 3164
Zero-point energy: 132.9 kcal/mol
Entropy at 298.15 K (vibrations below 60 cm^-1 counted as 60): 476.1 J/(mol K)
Rotational constants (GHz): 1.216, 1.069, 0.742

**CC(=O)C/C=C(/C)OC(F)(F)F, C7H9F3O2**

Vibrational wavenumbers, cm⁻¹: 28, 30, 54, 70, 103, 125, 174, 194, 209, 290, 300, 377, 422, 458, 479, 520, 558, 577, 617, 641, 696, 803, 831, 858, 889, 950, 990, 1029, 1055, 1077, 1131, 1181, 1197, 1198, 1244, 1258, 1298, 1331, 1382, 1403, 1427, 1450, 1475, 1485, 1487, 1503, 1759, 1779, 3024, 3045, 3052, 3090, 3115, 3123, 3150, 3166, 3203
Zero-point energy: 97.7 kcal/mol
Entropy at 298.15 K (vibrations below 60 cm^-1 counted as 60): 477.0 J/(mol K)
Rotational constants (GHz): 1.609, 0.494, 0.411

**CC(=O)C/C=C(/C)S(C)(=O)=O, C7H12O3S**

Vibrational wavenumbers, cm⁻¹: 66, 86, 94, 112, 143, 166, 190, 211, 237, 264, 300, 302, 346, 398, 416, 454, 487, 534, 553, 620, 670, 776, 794, 838, 907, 960, 981, 986, 997, 1058, 1074, 1107, 1143, 1184, 1198, 1264, 1351, 1355, 1359, 1366, 1396, 1420, 1457, 1461, 1470, 1476, 1483, 1487, 1500, 1699, 1777, 3044, 3044, 3050, 3058, 3113, 3115, 3119, 3141, 3150, 3164, 3165, 3179
Zero-point energy: 116.2 kcal/mol
Entropy at 298.15 K (vibrations below 60 cm^-1 counted as 60): 462.9 J/(mol K)
Rotational constants (GHz): 1.560, 0.766, 0.661

**CC(=O)C/C=C(\C)S(C)(=O)=O, C7H12O3S**

Vibrational wavenumbers, cm⁻¹: 40, 43, 52, 79, 121, 124, 185, 194, 218, 266, 280, 324, 331, 406, 440, 460, 466, 528, 542, 635, 686, 771, 800, 867, 917, 950, 973, 979, 992, 1047, 1065, 1100, 1136, 1185, 1193, 1237, 1347, 1350, 1359, 1376, 1398, 1422, 1459, 1463, 1466, 1475, 1486, 1487, 1498, 1710, 1781, 3033, 3045, 3046, 3062, 3095, 3115, 3117, 3140, 3166, 3167, 3178, 3188
Zero-point energy: 115.9 kcal/mol
Entropy at 298.15 K (vibrations below 60 cm^-1 counted as 60): 480.0 J/(mol K)
Rotational constants (GHz): 2.158, 0.487, 0.478